Enthalpies of homolysis, calculated (isolated molecules, 298.15 K, from a machine-learned potential, ±0.02 eV)

**Clc1ccsc1**

bond: radicals formed, enthalpy of homolysis (eV)
- C-Cl: [Cl] + [c]1ccsc1, 4.243
- C-H: Clc1[c]csc1 + [H], 5.077
- C-H: Clc1c[c]sc1 + [H], 5.113
- C-H: Clc1[c]scc1 + [H], 5.191

**Clc1cscc1Cc1ccccc1**

- C-Cl: [Cl] + [c]1cscc1Cc1ccccc1, 4.288
- C-C: Clc1[c]csc1 + [CH2]c1ccccc1, 4.188
- C-C: [CH2]c1cscc1Cl + [c]1ccccc1, 3.984
- C-H: Clc1[c]scc1Cc1ccccc1 + [H], 5.167
- C-H: Clc1cs[c]c1Cc1ccccc1 + [H], 5.133
- C-H: Clc1cscc1[CH]c1ccccc1 + [H], 3.608
- C-H: Clc1cscc1Cc1[c]cccc1 + [H], 4.894
- C-H: Clc1cscc1Cc1c[c]ccc1 + [H], 4.885
- C-H: Clc1cscc1Cc1cc[c]cc1 + [H], 4.899